# Bond dissociation enthalpies (calculated, gas phase, 298.15 K, some bonds left out, machine-learned potential, ±0.5 kcal/mol)

## C=Cc1ccc(C)[nH]1

bond: radicals formed | bond dissociation enthalpy (kcal/mol)
C-C: vinyl radical, [CH]=C + Cc1cc[c][nH]1 | 125.3
C-H: C=Cc1c[c]c(C)[nH]1 + hydrogen atom, [H] | 119.4
C-H: C=Cc1[c]cc(C)[nH]1 + hydrogen atom, [H] | 119.3
C-C: C=Cc1cc[c][nH]1 + methyl radical, [CH3] | 111.1
C-H: [CH]=Cc1ccc(C)[nH]1 + hydrogen atom, [H] | 110.8
C-H: C=[C]c1ccc(C)[nH]1 + hydrogen atom, [H] | 103.6
C-H: [CH2]c1ccc(C=C)[nH]1 + hydrogen atom, [H] | 84.9

## CC(C)(C)C=CCCO

C-H: CC(C)(C)[C]=CCCO + hydrogen atom, [H] | 108.2
C-H: CC(C)(C)C=[C]CCO + hydrogen atom, [H] | 107.8
O-H: CC(C)(C)C=CCC[O] + hydrogen atom, [H] | 106.3
C-H: [CH2]C(C)(C)C=CCCO + hydrogen atom, [H] | 102.7
C-C: [CH]=CC(C)(C)C + [CH2]CO | 101.9
C-C: tert-butyl radical, C[C](C)C + [CH]=CCCO | 98.4
C-O: [CH2]CC=CC(C)(C)C + hydroxyl radical, [OH] | 95.7
C-H: CC(C)(C)C=CC[CH]O + hydrogen atom, [H] | 94.8
C-H: CC(C)(C)C=C[CH]CO + hydrogen atom, [H] | 88.1
C-C: [CH2]C=CC(C)(C)C + [CH2]O | 73.6
C-C: methyl radical, [CH3] + C[C](C)C=CCCO | 73.4

## Nc1ccc2nc(-c3ccccc3)[nH]c2c1

C-C: Nc1ccc2n[c][nH]c2c1 + phenyl radical, [c]1ccccc1 | 124.3
C-H: Nc1c[c]c2nc(-c3ccccc3)[nH]c2c1 + hydrogen atom, [H] | 114.4
C-H: Nc1[c]c2[nH]c(-c3ccccc3)nc2cc1 + hydrogen atom, [H] | 114.2
C-H: Nc1[c]cc2nc(-c3ccccc3)[nH]c2c1 + hydrogen atom, [H] | 113.5
C-H: Nc1ccc2nc(-c3cc[c]cc3)[nH]c2c1 + hydrogen atom, [H] | 113.0
C-H: Nc1ccc2nc(-c3c[c]ccc3)[nH]c2c1 + hydrogen atom, [H] | 112.7
C-H: Nc1ccc2nc(-c3[c]cccc3)[nH]c2c1 + hydrogen atom, [H] | 111.3
C-N: amino radical, [NH2] + [c]1ccc2nc(-c3ccccc3)[nH]c2c1 | 103.4
N-H: Nc1ccc2c(c1)[N]C(c1ccccc1)=N2 + hydrogen atom, [H] | 87.9
N-H: [NH]c1ccc2nc(-c3ccccc3)[nH]c2c1 + hydrogen atom, [H] | 87.7